Heats of reaction (calculated, isolated molecules, 298.15 K, ±3 kJ/mol):

reaction: type; ΔH (kJ/mol)
N#Cc1nc(Br)c[nH]1 + water, O → NC(=O)c1nc(Br)c[nH]1: addition of water to the C≡N bond; -119.4
N#Cc1nc(Br)c[nH]1 + nitric acid, O[N+](=O)[O-] → N#Cc1nc(Br)c([N+](=O)[O-])[nH]1 + water, O: nitration of the aromatic ring with nitric acid; -92.7
N#Cc1nc(C2CC2)c[nH]1 + water, O → NC(=O)c1nc(C2CC2)c[nH]1: addition of water to the C≡N bond; -114.9
N#Cc1nc(C2CC2)c[nH]1 + chlorine, ClCl → N#Cc1nc(C2CC2)c(Cl)[nH]1 + hydrogen chloride, Cl: chlorination of the aromatic ring; -114.8
N#Cc1nc(C=O)c[nH]1 + methane, C → hydrogen cyanide, C#N + Cc1nc(C=O)c[nH]1: exchange of groups with methane; 5.3
N#Cc1nc(C=O)c[nH]1 + methanol, CO → COC(O)c1c[nH]c(C#N)n1: addition of methanol to the carbonyl group; -38.9
N#Cc1nc(CN)c[nH]1 + methane, C → hydrogen cyanide, C#N + Cc1nc(CN)c[nH]1: exchange of groups with methane; 13.9
N#Cc1nc(CN)c[nH]1 + nitric acid, O[N+](=O)[O-] → N#Cc1nc(CN)c([N+](=O)[O-])[nH]1 + water, O: nitration of the aromatic ring with nitric acid; -105.7